Reaction thermochemistry, computed (gas phase, 298.15 K, ±0.03 eV)

reaction: type, heat of reaction (eV), ΔG (eV)
CS(=O)CCCCC(N)=O + O -> CSCCCCC(N)=O + OO: reverse of the oxidation of the sulfur atom with hydrogen peroxide, 2.395, 2.260
NC(=O)CCCCSCCl + Cl -> CSCCCCC(N)=O + ClCl: reverse of the chlorination of a saturated carbon, 1.191, 1.115
CSCCCCC(=O)O + N -> CSCCCCC(N)=O + O: reverse of the hydrolysis of the C(=O)-N bond, -0.026, -0.048
CCCCC(N)=O + CSC -> CSCCCCC(N)=O + C: reverse of the exchange of groups with methane, -0.153, -0.075
CCC(N)=O + CCCSC -> CSCCCCC(N)=O + C: reverse of the exchange of groups with methane, -0.143, -0.016
CSCCC(Cl)CC(N)=O + Cl -> CSCCCCC(N)=O + ClCl: reverse of the chlorination of a saturated carbon, 1.360, 1.284